# Reaction energies (calculated, isolated molecules, 298.15 K, from a machine-learned potential, ±0.7 kcal/mol)

reaction: type; heat of reaction (kcal/mol); ΔG (kcal/mol)
N#CC=C(C1CC1)C(F)(F)F + Cl (hydrogen chloride) → N#CC(Cl)C(C1CC1)C(F)(F)F: addition of hydrogen chloride to the C=C bond; -8.0; 2.8
COC(=O)C(N)C(=O)NCC(C)=O + O (water) → COC(=O)C(N)C(=O)NCC(C)(O)O: hydration of the carbonyl group; -7.0; 6.3
BrC1=NCCO1 + [H][H] (hydrogen) → BrC1NCCO1: hydrogenation of the C=N bond; -21.7; -12.7
CC(=O)C(C)CC[N+](=O)[O-] + C (methane) → CC(C)CC[N+](=O)[O-] + CC=O (acetaldehyde): exchange of groups with methane; 10.3; 8.0